## Calculated conformers (isolated molecules, atoms numbered as in the SMILES, hydrogens last, ±0.004 eV)

### C[P@](CC(F)F)c1nncn1C(F)(F)F

| conformer | shape | ΔE (eV) |
| --- | --- | --- |
| 1 | C1-P2-C3-C4 -173°; P2-C3-C4-F5 -56°; C1-P2-C7-N8 91°; C10-N11-C12-F13 -15° | 0.000 |
| 2 | C1-P2-C3-C4 -68°; P2-C3-C4-F5 -78°; C1-P2-C7-N8 9°; C10-N11-C12-F13 -106° | 0.008 |
| 3 | C1-P2-C3-C4 88°; P2-C3-C4-F5 -179°; C1-P2-C7-N8 86°; C10-N11-C12-F13 105° | 0.012 |
| 4 | C1-P2-C3-C4 66°; P2-C3-C4-F5 173°; C1-P2-C7-N8 56°; C10-N11-C12-F13 119° | 0.075 |

### C[P@](CC(N)=O)[C@@]1([N+](=O)[O-])CN1

| conformer | shape | ΔE (eV) |
| --- | --- | --- |
| 1 | C1-P2-C3-C4 -70°; P2-C3-C4-N5 -106°; C3-C4-N5-H18 168°; C1-P2-C7-N8 179°; P2-C7-N8-O9 157° | 0.000 |
| 2 | C1-P2-C3-C4 -39°; P2-C3-C4-N5 -107°; C3-C4-N5-H18 174°; C1-P2-C7-N8 -95°; P2-C7-N8-O9 -150°; hydrogen bond N12-H···O9 2.15 Å | 0.006 |
| 3 | C1-P2-C3-C4 -170°; P2-C3-C4-N5 105°; C3-C4-N5-H18 -15°; C1-P2-C7-N8 40°; P2-C7-N8-O9 -94°; hydrogen bond N5-H···O10 2.15 Å | 0.035 |
| 4 | C1-P2-C3-C4 86°; P2-C3-C4-N5 120°; C3-C4-N5-H18 0°; C1-P2-C7-N8 46°; P2-C7-N8-O9 -150°; hydrogen bond N12-H···O9 2.12 Å | 0.123 |
| 5 | C1-P2-C3-C4 80°; P2-C3-C4-N5 160°; C3-C4-N5-H18 174°; C1-P2-C7-N8 50°; P2-C7-N8-O9 -89° | 0.143 |

### C[P@](CC(N)=O)[C@H]1C[C@H]1N[C@@H](O)Oc1nc(B(O)O)n(C#N)n1

| conformer | shape | ΔE (eV) |
| --- | --- | --- |
| 1 | C1-P2-C3-C4 -57°; P2-C3-C4-N5 -102°; C3-C4-N5-H29 5°; C1-P2-C7-C8 -165°; C8-C9-N10-C11 -78° | 0.000 |
| 2 | C1-P2-C3-C4 89°; P2-C3-C4-N5 92°; C3-C4-N5-H29 -162°; C1-P2-C7-C8 -177°; C8-C9-N10-C11 158°; hydrogen bond O18-H···O6 2.04 Å | 0.007 |
| 3 | C1-P2-C3-C4 -58°; P2-C3-C4-N5 -103°; C3-C4-N5-H29 177°; C1-P2-C7-C8 -164°; C8-C9-N10-C11 -77° | 0.022 |
| 4 | C1-P2-C3-C4 85°; P2-C3-C4-N5 -89°; C3-C4-N5-H29 -174°; C1-P2-C7-C8 104°; C8-C9-N10-C11 -82° | 0.089 |
| 5 | C1-P2-C3-C4 -59°; P2-C3-C4-N5 -103°; C3-C4-N5-H29 175°; C1-P2-C7-C8 -163°; C8-C9-N10-C11 -78° | 0.101 |